**Conformers, calculated (isolated molecules, atoms numbered as in the SMILES, hydrogens last, from a machine-learned potential, ±0.1 kcal/mol)**

COCCc1ccc(C(F)(F)F)cc1

{"conformer": "1", "shape": "C1-O2-C3-C4 177°; O2-C3-C4-C5 -68°; C3-C4-C5-C6 -100°; C7-C8-C9-F10 -94°", "energy_above_the_lowest_kcal_per_mol": 0.00}
{"conformer": "2", "shape": "C1-O2-C3-C4 175°; O2-C3-C4-C5 -69°; C3-C4-C5-C6 -103°; C7-C8-C9-F10 -32°", "energy_above_the_lowest_kcal_per_mol": 0.04}
{"conformer": "3", "shape": "C1-O2-C3-C4 -179°; O2-C3-C4-C5 -180°; C3-C4-C5-C6 -89°; C7-C8-C9-F10 -88°", "energy_above_the_lowest_kcal_per_mol": 0.10}
{"conformer": "4", "shape": "C1-O2-C3-C4 179°; O2-C3-C4-C5 179°; C3-C4-C5-C6 -88°; C7-C8-C9-F10 -72°", "energy_above_the_lowest_kcal_per_mol": 0.12}
{"conformer": "5", "shape": "C1-O2-C3-C4 -77°; O2-C3-C4-C5 -176°; C3-C4-C5-C6 -89°; C7-C8-C9-F10 31°", "energy_above_the_lowest_kcal_per_mol": 1.30}

CC(=O)Nc1cnc(C(=O)O)nc1

{"conformer": "1", "shape": "C1-C2-N4-C5 -178°; C2-N4-C5-C6 -1°; N7-C8-C9-O10 -180°; C8-C9-O11-H19 0°; hydrogen bond O11-H···N7 1.99 Å", "energy_above_the_lowest_kcal_per_mol": 0.00}
{"conformer": "2", "shape": "C1-C2-N4-C5 -178°; C2-N4-C5-C6 179°; N7-C8-C9-O10 180°; C8-C9-O11-H19 0°; hydrogen bond O11-H···N7 1.99 Å", "energy_above_the_lowest_kcal_per_mol": 0.92}
{"conformer": "3", "shape": "C1-C2-N4-C5 -178°; C2-N4-C5-C6 -2°; N7-C8-C9-O10 -179°; C8-C9-O11-H19 -180°", "energy_above_the_lowest_kcal_per_mol": 2.79}
{"conformer": "4", "shape": "C1-C2-N4-C5 -1°; C2-N4-C5-C6 -179°; N7-C8-C9-O10 0°; C8-C9-O11-H19 0°; hydrogen bond O11-H···N12 2.00 Å", "energy_above_the_lowest_kcal_per_mol": 4.88}
{"conformer": "5", "shape": "C1-C2-N4-C5 -1°; C2-N4-C5-C6 0°; N7-C8-C9-O10 0°; C8-C9-O11-H19 0°; hydrogen bond O11-H···N12 2.00 Å", "energy_above_the_lowest_kcal_per_mol": 4.98}